Enthalpies of isomers (computed, isolated molecules, 298.15 K)

C14H13F3O (±1.2 kJ/mol)

{"isomer": "CC(=O)C/C=C/C=C\\c1ccc(C(F)(F)F)cc1", "delta_h_relative_to_the_lowest_isomer_listed_kj_per_mol": 10}
{"isomer": "CC(=O)C/C=C\\C=C/c1ccc(C(F)(F)F)cc1", "delta_h_relative_to_the_lowest_isomer_listed_kj_per_mol": 13}
{"isomer": "CC(=O)C/C=C\\C=C\\c1ccc(C(F)(F)F)cc1", "delta_h_relative_to_the_lowest_isomer_listed_kj_per_mol": 2}
{"isomer": "CC(=O)C/C=C/C=C/c1ccc(C(F)(F)F)cc1", "delta_h_relative_to_the_lowest_isomer_listed_kj_per_mol": 0}

C6H11NS2 (±0.8 kJ/mol)

{"isomer": "NC[C@@]12CC[C@@H]1SCS2", "delta_h_relative_to_the_lowest_isomer_listed_kj_per_mol": 0}
{"isomer": "NC[C@@]12CC[C@H]1SCS2", "delta_h_relative_to_the_lowest_isomer_listed_kj_per_mol": 82}

C5H10O3 (±0.8 kJ/mol)

{"isomer": "OC[C@@H]1C[C@@H](O)CO1", "delta_h_relative_to_the_lowest_isomer_listed_kj_per_mol": 2}
{"isomer": "OC[C@@H]1C[C@H](O)CO1", "delta_h_relative_to_the_lowest_isomer_listed_kj_per_mol": 0}

C15H13BrClN5OS (±1.4 kJ/mol)

{"isomer": "O=C(c1nccnn1)[C@@]1(S)C[C@@H](Cl)C[C@@]1(Br)/N=N/c1ccccc1", "delta_h_relative_to_the_lowest_isomer_listed_kj_per_mol": 9}
{"isomer": "O=C(c1nccnn1)[C@@]1(S)C[C@@H](Cl)C[C@]1(Br)/N=N/c1ccccc1", "delta_h_relative_to_the_lowest_isomer_listed_kj_per_mol": 0}
{"isomer": "O=C(c1nccnn1)[C@@]1(S)C[C@H](Cl)C[C@@]1(Br)/N=N/c1ccccc1", "delta_h_relative_to_the_lowest_isomer_listed_kj_per_mol": 8}

C8H16N2O4S2 (±1.1 kJ/mol)

{"isomer": "CN[C@@]1(N)C[C@@]1(SC)S(=O)(=O)CCC(=O)O", "delta_h_relative_to_the_lowest_isomer_listed_kj_per_mol": 0}
{"isomer": "CN[C@@]1(N)C[C@]1(SC)S(=O)(=O)CCC(=O)O", "delta_h_relative_to_the_lowest_isomer_listed_kj_per_mol": 4}

C15H14ClFO (±3 kJ/mol)

{"isomer": "OC[C@@H](Cc1ccc(Cl)cc1)c1ccc(F)cc1", "delta_h_relative_to_the_lowest_isomer_listed_kj_per_mol": 0}
{"isomer": "Fc1ccc([C@@H](Cl)CCOc2ccccc2)cc1", "delta_h_relative_to_the_lowest_isomer_listed_kj_per_mol": 22}
{"isomer": "COc1ccc([C@@H](F)Cc2ccc(Cl)cc2)cc1", "delta_h_relative_to_the_lowest_isomer_listed_kj_per_mol": 24}
{"isomer": "COc1ccc(C[C@@H](F)c2ccc(Cl)cc2)cc1", "delta_h_relative_to_the_lowest_isomer_listed_kj_per_mol": 25}